Geometry (computed, gas phase, Å, at the energy minimum)

**CS(=O)(=O)[C@H]1C[C@@H](N)N[C@H](CCC[C@@H]2CCCSC2)N1, C13H27N3O2S2**

Rotational constants (GHz): 0.517, 0.108, 0.097

47
C13H27N3O2S2
C -2.750 1.407 1.905
H -0.878 4.746 0.299
H -4.060 -0.756 3.513
N -1.795 4.530 -0.071
C -2.229 2.843 1.755
N -2.223 0.490 0.910
C 2.049 -3.009 -2.946
C -2.979 -0.808 3.615
S -2.312 0.824 3.552
H -2.528 -1.398 2.824
H 2.362 -0.316 -2.700
H -2.709 -1.194 4.595
N -1.123 2.302 -0.318
C -0.983 0.989 0.311
C 4.518 -2.820 -1.825
H -3.133 2.983 -0.168
C -2.139 3.164 0.267
H -1.276 2.218 -1.315
H 0.860 1.329 -1.709
O -0.881 0.722 3.626
H 2.327 -3.300 -0.238
H -0.277 1.075 1.138
H 1.991 -4.055 -2.636
H -2.897 3.539 2.258
C 1.535 -2.101 -1.828
H 3.983 -0.877 -1.087
C 0.908 0.337 -1.259
H 0.534 -2.470 -1.580
H 5.569 -2.570 -1.968
H -0.408 -0.987 -0.168
O -3.017 1.648 4.496
C 2.397 -2.260 -0.573
H 1.629 0.416 -0.442
S 3.749 -2.656 -3.452
H -1.184 -0.136 -1.495
H -3.841 1.393 1.883
H -2.914 0.329 0.188
H 1.444 -2.895 -3.847
H 0.709 -0.645 -3.157
H -1.238 2.941 2.204
H 1.992 -1.650 0.236
H 4.403 -2.038 0.164
H -2.462 5.180 0.325
C -0.455 -0.027 -0.682
H 4.462 -3.865 -1.512
C 3.871 -1.920 -0.783
C 1.402 -0.654 -2.308

**CC[C@H]1NC(=O)[C@H]1B(O)O, C5H10BNO3**

Rotational constants (GHz): 1.672, 1.132, 0.756

20
C5H10BNO3
H 1.191 1.952 -2.183
H 1.074 -0.251 0.974
H -1.800 -0.847 0.152
H 2.427 -1.156 -2.286
C -0.281 -1.034 2.462
H -1.195 -0.001 -2.033
H 0.432 -1.835 0.588
C -0.464 0.251 -1.262
C -0.895 -0.238 0.152
H -1.180 -1.647 2.519
H -1.342 1.654 1.338
O -0.472 2.767 -1.134
B 0.996 0.058 -1.838
H -0.503 -0.070 2.923
C -0.703 1.654 -0.717
O 1.552 -1.182 -1.891
C 0.173 -0.867 1.019
H 0.490 -1.513 3.063
O 1.682 1.129 -2.311
N -1.184 1.178 0.465

**CC[C@H]1NC(=O)[C@@H]1B(O)O, C5H10BNO3**

Rotational constants (GHz): 1.636, 1.141, 0.719

20
C5H10BNO3
H 3.354 0.665 0.760
H 1.379 -0.460 1.818
H 1.866 1.464 0.252
C 0.318 -0.799 0.008
O -0.639 1.750 -1.799
H 0.507 -0.965 -1.055
H 2.190 -1.553 0.708
H -1.152 2.220 -2.461
B -1.442 1.086 -0.924
H -3.238 0.580 -0.415
N -0.615 -1.797 0.567
C -1.653 -0.921 0.689
C 1.614 -0.626 0.764
O -2.791 1.143 -1.061
H 2.684 0.358 -0.841
C -0.793 0.261 0.254
H -0.556 0.919 1.093
O -2.828 -1.054 0.945
C 2.429 0.531 0.204
H -0.635 -2.802 0.494

**COc1nc2c([C@H](C)c3cccnc3)c(C)ncc2nc1C(F)F, C17H16F2N4O**

Rotational constants (GHz): 0.317, 0.206, 0.149

40
C17H16F2N4O
N 1.510 3.153 -0.736
H 0.282 -0.045 -4.221
N -3.225 -0.524 0.751
H 2.927 -1.809 -0.891
N -0.415 -0.346 0.932
C -1.032 -0.538 -0.275
C 1.841 -1.809 -0.800
C -2.626 -0.331 1.887
H 3.188 -0.094 0.541
C 1.716 0.744 -0.788
H 1.227 -0.792 2.930
H 1.579 -0.516 -2.460
C 2.717 0.807 0.172
H 2.744 4.165 0.563
C -0.273 -0.638 -1.464
H 3.874 2.128 1.423
C -0.965 -0.837 -2.652
C 1.158 1.956 -1.202
F -3.323 0.988 3.707
C -1.188 -0.238 1.970
H 1.575 -1.887 0.253
H 0.940 0.320 4.300
O -0.689 -0.032 3.183
H -1.006 -1.137 -4.746
H -4.556 -0.294 2.804
H -4.099 -0.899 -1.686
H 1.056 0.946 2.626
C 1.239 -0.550 -1.424
C 0.732 0.120 3.256
C -3.512 -0.206 3.096
C -3.020 -0.829 -1.617
C -2.431 -0.629 -0.357
H 1.462 -2.690 -1.315
H 0.454 -1.779 -3.978
H 0.372 1.955 -1.950
F -3.224 -1.174 4.001
C 2.471 3.186 0.193
N -2.321 -0.932 -2.724
C 3.101 2.046 0.672
C -0.263 -0.957 -3.976

**C=C[C@H](O/C=C\N(C)C)c1cccs1, C11H15NOS**

Rotational constants (GHz): 0.751, 0.477, 0.376

29
C11H15NOS
H 2.057 2.173 -1.292
H 3.488 -1.627 -0.376
N -2.159 0.287 1.521
H 1.398 -2.570 1.660
O 0.799 -0.327 1.141
C 0.247 0.900 1.427
H -3.451 1.280 0.154
C 2.258 -2.618 1.010
H -4.237 0.309 1.413
C 0.980 1.350 -3.048
H 0.964 2.213 -3.695
H -1.305 2.138 1.922
H 0.954 1.703 1.600
C 1.572 1.327 -1.756
C -1.061 1.134 1.601
H -3.500 1.857 1.832
H -0.079 -0.121 -4.293
C -2.017 -0.954 0.781
C 0.429 0.146 -3.382
H 2.584 0.535 0.586
H -1.844 -0.778 -0.289
C 1.463 0.111 -1.140
C -3.399 0.972 1.207
S 0.632 -1.015 -2.141
H -2.935 -1.527 0.897
H 2.821 -3.539 0.970
H -1.185 -1.531 1.169
C 1.902 -0.257 0.247
C 2.624 -1.570 0.276

**COC(=O)/C=C\C(=O)OCOC(C)=O, C8H10O6**

Rotational constants (GHz): 0.861, 0.585, 0.404

24
C8H10O6
H -2.106 0.302 -1.400
O 0.016 1.660 -1.497
H 3.019 2.261 -1.971
C -1.045 -2.212 1.554
C -1.854 -1.421 0.578
C 0.599 1.627 1.081
H -1.439 -3.199 1.758
C 0.040 -1.803 2.213
O 0.011 0.357 1.273
C 1.173 1.562 -1.190
C -2.095 -0.756 -1.639
H 1.092 1.956 1.987
H 0.522 -2.456 2.925
H -3.109 -1.142 -1.682
C 0.697 -0.488 2.080
C 2.328 1.437 -2.133
H 2.863 0.512 -1.928
H -1.574 -0.924 -2.574
O 1.608 1.557 0.097
O -2.888 -0.882 0.871
H 1.964 1.445 -3.154
H -0.205 2.277 0.760
O -1.337 -1.472 -0.649
O 1.720 -0.198 2.641